# Calculated reaction energies (gas phase, 298.15 K, ±3 kJ/mol)

| reaction | ΔH (kJ/mol) |
| --- | --- |
| Clc1cncnc1Cl + Cl -> Clc1cncnc1 + ClCl | 121 |
| O=[N+]([O-])c1nc(Cl)ncc1-c1ccccc1 + O -> Clc1ncc(-c2ccccc2)cn1 + O[N+](=O)[O-] | 97 |
| O=[N+]([O-])c1nc(Cl)ncc1Br + O -> Clc1ncc(Br)cn1 + O[N+](=O)[O-] | 87 |
| Cc1cnc(-c2ccccc2)nc1 + FC(F)F -> FC(F)(F)c1cnc(-c2ccccc2)nc1 + C | -11 |
| Cc1cnc(Br)nc1 + FC(F)F -> FC(F)(F)c1cnc(Br)nc1 + C | -6 |
| Cc1ccccc1 + Cc1ncc(C(F)(F)F)cn1 -> FC(F)(F)c1cnc(Cc2ccccc2)nc1 + C | -10 |